Enthalpies of isomers of C10H10F3N5O2, calculated (isolated molecules, 298.15 K, from a machine-learned potential, ±4 kJ/mol)

isomer: ΔH relative to the lowest isomer listed (kJ/mol)
O/N=C/N(CCc1ncno1)c1c[nH]cc1C(F)(F)F: 0
N#CCN(CC(=O)c1nnccc1C(F)(F)F)NCO: 18